Computed molecules in contact (gas phase, best geometry found, against the relaxed molecules far apart, ±0.004 eV):

pair,binding energy (eV),closest contact
CC#C/C=C/Br with methane (C),0.060,H···H 2.85 Å
CBCC(N)=O with ethane (CC),0.104,H···H 2.59 Å
C#CC=C=C with fluoroform (FC(F)F),0.153,C···H 2.60 Å
NC[C@@H]1CC1=O with acetylene (C#C),0.173,N···H 2.25 Å
C#CCO[SiH3] with phenol (Oc1ccccc1),0.257,O···H 1.94 Å
C[C@@H](O)N(C)C with uracil (O=c1cc[nH]c(=O)[nH]1),0.347,H···O 2.02 Å

16
CC#C/C=C/Br and C, binding energy 0.060 eV
C -2.9002 -0.7679 0.5112
C -1.6803 -0.7325 -0.2872
C -0.6689 -0.6980 -0.9482
C 0.5261 -0.6865 -1.7212
C 1.2845 0.4082 -1.8230
Br 2.8738 0.4311 -2.8183
H -3.7331 -1.1485 -0.0770
H -3.1576 0.2290 0.8632
H -2.7728 -1.4136 1.3783
H 0.8179 -1.5980 -2.2258
H 1.0519 1.3442 -1.3412
C 1.6709 0.9259 1.6979
H 1.8026 0.7371 2.7595
H 1.5543 1.9944 1.5359
H 2.5433 0.5714 1.1559
H 0.7878 0.4036 1.3398

22
CBCC(N)=O and CC, binding energy 0.104 eV
C 0.5233 -1.2832 1.5983
B 1.4811 -0.7999 0.4750
C 1.8075 0.7187 0.2098
C 0.9881 1.6777 1.0236
N -0.0621 2.2584 0.3769
O 1.1995 1.8763 2.2057
H 0.1316 -2.2875 1.4521
H 1.1430 -1.3120 2.5054
H -0.2868 -0.5914 1.8273
H 2.0828 -1.5899 -0.1902
H 1.7708 0.9277 -0.8622
H 2.8538 0.8447 0.5070
H -0.6091 2.9318 0.8811
H -0.1778 2.1808 -0.6142
C -2.2195 -0.4634 -1.0344
C -0.9935 -0.9219 -1.8108
H -1.9394 -0.0120 -0.0839
H -2.7890 0.2746 -1.5980
H -2.8829 -1.3002 -0.8231
H -1.2713 -1.3730 -2.7622
H -0.4264 -1.6664 -1.2522
H -0.3238 -0.0899 -2.0310

14
C#CC=C=C and FC(F)F, binding energy 0.153 eV
C 0.0814 0.5629 2.6499
C -0.5445 -0.0300 1.8046
C -1.3007 -0.6945 0.7925
C -0.7414 -1.4498 -0.1283
C -0.1892 -2.1913 -1.0469
H 0.6337 1.0715 3.4004
H -2.3740 -0.5524 0.7890
H 0.1445 -1.7568 -1.9793
H -0.0494 -3.2523 -0.8923
F 1.8320 2.5446 -1.0336
C 0.8666 1.6275 -1.0194
F -0.2939 2.2391 -1.2415
F 1.0873 0.7785 -2.0256
H 0.8476 1.1029 -0.0697